Effects of one substituent, calculated (isolated molecules, 298.15 K, machine-learned potential, ±0.5 kcal/mol)

**Loss of hydrogen from the alcohol**

substituent,molecule,product,reaction enthalpy (kcal/mol)
cyano,N#CCOC(=O)C(O)Cl,N#CCOC(=O)C(=O)Cl + [H][H],20.6
acetamido,CC(=O)NCOC(=O)C(O)Cl,CC(=O)NCOC(=O)C(=O)Cl + [H][H],20.9
acetyl,CC(=O)COC(=O)C(O)Cl,CC(=O)COC(=O)C(=O)Cl + [H][H],20.3
H,COC(=O)C(O)Cl,COC(=O)C(=O)Cl + [H][H],20.8
nitro,O=C(OC[N+](=O)[O-])C(O)Cl,O=C(Cl)C(=O)OC[N+](=O)[O-] + [H][H],20.8
acetoxy,CC(=O)OCOC(=O)C(O)Cl,CC(=O)OCOC(=O)C(=O)Cl + [H][H],20.7
isopropyl,CC(C)COC(=O)C(O)Cl,CC(C)COC(=O)C(=O)Cl + [H][H],20.3
bromo,O=C(OCBr)C(O)Cl,O=C(Cl)C(=O)OCBr + [H][H],20.5

**Proton affinity**

substituent,molecule,product,proton affinity (kcal/mol)
trifluoromethyl,C=CC(OC=N)C(F)(F)F,C=CC([OH+]C=N)C(F)(F)F,173.3
formyl,C=CC(C=O)OC=N,C=CC(C=O)[OH+]C=N,186.5
cyclopropyl,C=CC(OC=N)C1CC1,C=CC([OH+]C=N)C1CC1,191.1
propynyl,C=CC(C#CC)OC=N,C=CC(C#CC)[OH+]C=N,188.3
ethyl,C=CC(CC)OC=N,C=CC(CC)[OH+]C=N,188.0
hydroxymethyl,C=CC(CO)OC=N,C=CC(CO)[OH+]C=N,190.5
cyanomethyl,C=CC(CC#N)OC=N,C=CC(CC#N)[OH+]C=N,178.2
allyl,C=CCC(C=C)OC=N,C=CCC(C=C)[OH+]C=N,189.5

substituent,molecule,product,proton affinity (kcal/mol)
ethynyl,C#CCOC(C)=S,C#CCOC(C)=[SH+],202.2
fluoro,CC(=S)OCF,CC(=[SH+])OCF,196.8
propargyl,C#CCCOC(C)=S,C#CCCOC(C)=[SH+],205.1
4-methylphenyl,CC(=S)OCc1ccc(C)cc1,CC(=[SH+])OCc1ccc(C)cc1,209.0
nitro,CC(=S)OC[N+](=O)[O-],CC(=[SH+])OC[N+](=O)[O-],189.6
H,COC(C)=S,COC(C)=[SH+],202.3
trimethylsilyl,CC(=S)OC[Si](C)(C)C,CC(=[SH+])OC[Si](C)(C)C,209.5
dimethylphosphino,CC(=S)OCP(C)C,CC(=[SH+])OCP(C)C,207.0